# Electron affinities of radicals (calculated, gas phase, 298.15 K, machine-learned potential, ±0.5 kcal/mol)

radical                               anion                                  electron affinity (kcal/mol)
CC(=O)C1C[N]CNC1                      CC(=O)C1C[N-]CNC1                      30.5
CC(=O)[C]1CNCNC1                      CC(=O)[C-]1CNCNC1                      42.4
COC(C)C[S]                            COC(C)C[S-]                            50.0
[CH2]S(=O)c1cccs1                     [CH2-]S(=O)c1cccs1                     50.4
[CH2]C(=O)C1CNCNC1                    [CH2-]C(=O)C1CNCNC1                    52.1
[O]COCc1ccccc1                        [O-]COCc1ccccc1                        56.2
CC(=O)NC=NOC(=O)[CH][Si](C)(C)C       CC(=O)NC=NOC(=O)[CH-][Si](C)(C)C       57.5
[CH2]C(=O)NC=NOC(=O)C[Si](C)(C)C      [CH2-]C(=O)NC=NOC(=O)C[Si](C)(C)C      57.9
[CH2]S(=O)(=O)c1ccc(CO)o1             [CH2-]S(=O)(=O)c1ccc(CO)o1             59.6
[CH2]S(=O)(=O)c1ccc2ccc(C(N)=O)cc2n1  [CH2-]S(=O)(=O)c1ccc2ccc(C(N)=O)cc2n1  61.2
CS(=O)(=O)c1ccc(C[O])o1               CS(=O)(=O)c1ccc(C[O-])o1               61.7
CC(=O)[N]C=NOC(=O)C[Si](C)(C)C        CC(=O)[N-]C=NOC(=O)C[Si](C)(C)C        79.1
CS(=O)(=O)c1ccc2ccc(C([NH])=O)cc2n1   CS(=O)(=O)c1ccc2ccc(C([NH-])=O)cc2n1   81.4